**Tautomers (calculated, gas phase, 298.15 K, ±1.5 to 4 kJ/mol)**

tautomer A	tautomer B	ΔH (A to B) (kJ/mol)	ΔG (A to B) (kJ/mol)
NC(C=C(O)O)C=C(O)O	NC(CC(=O)O)CC(=O)O	-182	-183
NC(C=C(O)O)CC(=O)O	NC(CC(=O)O)CC(=O)O	-89	-90
NC1(NCc2cc(F)cc(C=O)c2)Cc2n[nH]nc2C(B(O)O)C1	NC1(NCc2cc(F)cc(C=O)c2)Cc2nn[nH]c2C(B(O)O)C1	18	21
NC1(NCc2cc(F)cc(C=O)c2)Cc2[nH]nnc2C(B(O)O)C1	NC1(NCc2cc(F)cc(C=O)c2)Cc2nn[nH]c2C(B(O)O)C1	1	5
CC1(CN=O)CCOC1	CC1(C=NO)CCOC1	-63	-62
OC1=CC(F)OC1O	O=C1OC(F)CC1O	-83	-83
OC1=C(O)OC(F)C1	O=C1OC(F)CC1O	-108	-106
O=C1CC(F)OC1O	O=C1OC(F)CC1O	-53	-52
[N-]=[N+]=NC(=O)C1C=CC(=O)C=C1	[N-]=[N+]=NC(=O)c1ccc(O)cc1	-100	-98
[N-]=[N+]=NC(O)=C1C=CC(=O)C=C1	[N-]=[N+]=NC(=O)c1ccc(O)cc1	-119	-118
[N-]=[N+]=NC(=O)C1=CCC(=O)C=C1	[N-]=[N+]=NC(=O)c1ccc(O)cc1	-81	-77
CC(C)CC(S)=Cc1ccccc1	CC(C)CC(=S)Cc1ccccc1	2	3
CC(C)C=C(S)Cc1ccccc1	CC(C)CC(=S)Cc1ccccc1	-2	1
CC(O)=NC(=O)NCC#N	CC(=O)NC(=O)NCC#N	-32	-34
CC(O)=NC(O)=NCC#N	CC(=O)NC(=O)NCC#N	-83	-86
CC(=O)N=C(O)NCC#N	CC(=O)NC(=O)NCC#N	-46	-48
C=C(O)N=C(O)NCC#N	CC(=O)NC(=O)NCC#N	-152	-155
COC(O)=CC(C)CS	COC(=O)CC(C)CS	-107	-105